# Bond dissociation enthalpies, calculated (isolated molecules, 298.15 K, machine-learned potential, ±0.6 kcal/mol)

## CC(=O)Cc1nccc(-c2ccc(N)cc2)n1

| bond | radicals formed | bond dissociation enthalpy (kcal/mol) |
| --- | --- | --- |
| C-C | C[C]=O (acetyl radical) + [CH2]c1nccc(-c2ccc(N)cc2)n1 | 73.9 |
| C-C | [CH3] (methyl radical) + Nc1ccc(-c2ccnc(C[C]=O)n2)cc1 | 84.9 |
| C-H | CC(=O)[CH]c1nccc(-c2ccc(N)cc2)n1 + [H] (hydrogen atom) | 88.5 |
| N-H | CC(=O)Cc1nccc(-c2ccc([NH])cc2)n1 + [H] (hydrogen atom) | 91.2 |
| C-C | [CH2]C(C)=O + Nc1ccc(-c2ccn[c]n2)cc1 | 95.4 |
| C-H | [CH2]C(=O)Cc1nccc(-c2ccc(N)cc2)n1 + [H] (hydrogen atom) | 96.3 |
| C-N | CC(=O)Cc1nccc(-c2cc[c]cc2)n1 + [NH2] (amino radical) | 105.6 |
| C-H | CC(=O)Cc1n[c]cc(-c2ccc(N)cc2)n1 + [H] (hydrogen atom) | 107.0 |
| C-H | CC(=O)Cc1nccc(-c2[c]cc(N)cc2)n1 + [H] (hydrogen atom) | 111.4 |
| C-H | CC(=O)Cc1nc[c]c(-c2ccc(N)cc2)n1 + [H] (hydrogen atom) | 112.9 |
| C-H | CC(=O)Cc1nccc(-c2c[c]c(N)cc2)n1 + [H] (hydrogen atom) | 113.4 |
| C-C | CC(=O)Cc1n[c]ccn1 + Nc1cc[c]cc1 | 116.7 |

## CC(=O)Cc1ncccn1

| bond | radicals formed | bond dissociation enthalpy (kcal/mol) |
| --- | --- | --- |
| C-C | C[C]=O (acetyl radical) + [CH2]c1ncccn1 | 73.3 |
| C-C | [CH3] (methyl radical) + O=[C]Cc1ncccn1 | 84.7 |
| C-H | CC(=O)[CH]c1ncccn1 + [H] (hydrogen atom) | 88.5 |
| C-C | [CH2]C(C)=O + [c]1ncccn1 | 95.6 |
| C-H | [CH2]C(=O)Cc1ncccn1 + [H] (hydrogen atom) | 96.5 |
| C-H | CC(=O)Cc1n[c]ccn1 + [H] (hydrogen atom) | 106.5 |
| C-H | CC(=O)Cc1nc[c]cn1 + [H] (hydrogen atom) | 114.6 |